Computed vibrations of CCc1cc(SC)[nH]n1, C6H10N2S (gas phase, harmonic)

Harmonic vibrations (cm^-1): 28, 53, 93, 144, 153, 199, 263, 308, 379, 420, 476, 540, 671, 690, 720, 728, 792, 823, 969, 977, 994, 1008, 1018, 1068, 1097, 1136, 1189, 1255, 1293, 1350, 1355, 1408, 1414, 1457, 1474, 1483, 1490, 1491, 1506, 1516, 1574, 3040, 3048, 3053, 3098, 3120, 3125, 3150, 3155, 3263, 3672
Zero-point energy: 98.2 kcal/mol
Entropy at 298.15 K (vibrations below 60 cm^-1 counted as 60): 415.5 J/(mol K)
Rotational constants (GHz): 3.697, 0.682, 0.646